# Geometry, calculated (isolated molecules, Å, at the energy minimum)

## C=Cc1cocc1C(C)C, C9H12O

Rotational constants (GHz): 1.576, 1.343, 0.799

22
C9H12O
H 1.5025 -2.2340 0.9780
H -0.2245 -1.8868 0.8167
H -3.0589 -0.2397 -1.4165
H -2.1026 -2.2712 -2.2165
C 0.7467 -1.4506 1.0431
C -1.9737 1.7863 -0.1223
O -1.1502 2.6164 0.5559
H 0.8090 2.4844 1.2014
C -1.4910 -1.5826 -1.6529
C -2.0154 -0.4391 -1.1972
C 2.4289 0.3141 0.4784
H 1.1724 -0.6879 -0.9171
H 2.6982 1.1345 -0.1857
H -2.9638 2.1551 -0.3224
C 0.0338 1.9532 0.6815
H 2.4074 0.6921 1.5017
C -1.3564 0.6134 -0.4374
C 1.0840 -0.2947 0.0990
C -0.0151 0.7267 0.1045
H 3.2111 -0.4423 0.4243
H -0.4620 -1.8611 -1.4875
H 0.7196 -1.0864 2.0709

## C=Cc1cocc1C(N)=O, C7H7NO2

Rotational constants (GHz): 1.826, 1.274, 0.766

17
C7H7NO2
H 0.3586 -2.0430 0.1076
H -1.7502 0.1896 2.4402
H 1.1445 -0.4559 1.6670
H 1.2509 -2.8927 -1.0935
N 0.9483 -2.0172 -0.7044
C -0.7527 1.8448 0.1576
H -0.1968 1.3689 -2.9329
C 0.2171 0.2502 -1.0572
C -0.7386 -0.1793 2.5403
H -0.4667 -0.6585 3.4693
O -0.8214 2.2222 -1.1473
O 1.3021 -1.0360 -2.7136
C -0.1354 0.6415 0.2884
C 0.8636 -0.9730 -1.5803
C 0.1469 -0.0485 1.5489
C -0.2286 1.2452 -1.8667
H -1.1415 2.5418 0.8767